Distorted molecules, calculated positions (Å) and forces (eV/Å, ±0.009). Atoms in the order of the SMILES, hydrogens last

# CC#CCC(=O)OC(=O)CCC(=O)O

Energy above the relaxed shape: 3.835 eV

24
positions, forces
C -0.575 0.102 2.823 1.761 0.936 -3.888
C -0.971 0.838 1.619 -4.688 4.339 -4.878
C -1.630 1.529 0.703 4.951 -5.269 6.992
C -1.960 2.244 -0.438 3.226 6.545 0.612
C -0.811 2.670 -1.479 -1.888 -3.700 4.572
O -0.718 3.687 -1.987 -0.230 4.680 -2.679
O 0.205 1.835 -1.433 2.140 -2.962 -0.956
C -0.027 0.403 -1.571 1.205 3.709 1.907
O -1.038 0.018 -1.972 -2.727 -1.439 -1.626
C 1.080 -0.302 -0.974 2.305 3.243 3.383
C 0.940 -1.714 -1.003 -1.405 -3.734 2.450
C 1.643 -2.594 0.076 0.680 14.347 3.196
O 2.131 -1.933 1.052 -1.374 -2.723 -1.576
O 1.859 -3.709 -0.226 1.820 -10.262 -1.523
H -0.327 0.705 3.602 0.842 1.742 2.124
H -1.238 -0.588 3.091 -3.108 -2.573 1.116
H 0.252 -0.461 2.454 1.194 -0.487 0.377
H -2.484 3.238 -0.195 1.134 -0.964 0.079
H -2.665 1.878 -0.954 -5.157 -3.602 -3.955
H 2.004 0.089 -1.385 0.252 -0.197 -0.486
H 1.232 0.132 0.119 -0.793 -0.951 -1.935
H -0.097 -2.018 -0.835 -0.286 0.279 -0.423
H 1.206 -2.059 -1.928 0.562 -1.340 -2.404
H 2.388 -4.170 0.467 -0.417 0.383 -0.482

# COC/C(=N/CN)OC

Energy above the relaxed shape: 1.188 eV

21
positions, forces
C 0.891 2.538 -0.144 -1.615 -2.632 0.596
O 1.678 1.474 -0.695 -1.120 -0.573 0.517
C 1.545 0.274 0.082 0.549 0.691 0.539
C 0.189 -0.399 0.083 1.304 0.725 -2.673
N -0.467 -0.482 1.145 -0.217 -0.157 0.089
C -1.741 -1.090 0.973 -1.036 -3.168 1.594
N -2.517 -1.273 2.233 3.018 -1.024 1.173
O -0.282 -0.805 -1.189 0.808 -0.052 1.814
C 0.717 -0.963 -2.262 -6.156 0.919 -1.022
H 1.034 3.319 -0.813 0.134 1.687 -0.667
H 1.189 2.674 0.871 0.616 0.782 0.689
H -0.221 2.284 -0.019 1.340 0.152 -0.735
H 1.811 0.475 1.140 -0.213 -0.080 -0.489
H 2.301 -0.366 -0.334 0.289 -0.492 -0.084
H -2.346 -0.522 0.345 -0.965 0.962 -1.319
H -1.684 -2.149 0.572 0.243 1.313 0.011
H -1.799 -1.829 2.873 -2.096 1.332 -1.481
H -2.485 -0.356 2.662 -0.298 0.171 0.315
H 1.378 -1.701 -2.062 1.857 -2.360 0.318
H 1.094 -0.038 -2.443 1.823 2.481 -0.317
H -0.036 -1.088 -3.132 1.737 -0.677 1.131

# CC(C)COCOCc1ccncc1

Energy above the relaxed shape: 1.613 eV

31
positions, forces
C -1.385 -1.586 0.022 -0.033 0.767 0.385
C -1.236 -1.245 -1.452 -2.316 1.427 -0.348
C -2.638 -0.878 -2.001 -1.788 0.795 0.745
C -0.292 -0.045 -1.677 3.606 -5.819 -1.085
O -0.652 1.027 -1.029 -2.360 2.911 2.045
C 0.084 2.117 -1.302 1.546 3.301 -0.545
O 1.358 2.110 -0.670 0.915 -1.013 -1.247
C 1.362 2.066 0.744 0.758 3.575 -0.887
C 1.451 0.771 1.389 -1.702 1.559 -0.572
C 0.570 0.449 2.374 -0.476 0.022 2.707
C 0.673 -0.799 2.996 -0.753 0.297 -0.237
N 1.455 -1.771 2.568 1.519 0.480 -1.266
C 2.248 -1.402 1.531 1.053 -1.441 -0.471
C 2.270 -0.145 0.890 1.162 -3.812 0.502
H -2.112 -2.377 0.229 0.164 0.095 -0.217
H -0.430 -1.855 0.430 0.521 -0.441 0.304
H -1.685 -0.682 0.605 0.004 -0.585 -0.584
H -0.984 -2.079 -2.084 0.965 -0.393 0.125
H -3.420 -1.683 -1.848 1.076 0.642 -0.051
H -3.075 0.041 -1.479 0.696 -1.126 -0.496
H -2.674 -0.631 -3.068 0.364 -0.138 0.082
H 0.768 -0.460 -1.246 -1.914 1.032 -1.258
H -0.194 0.147 -2.757 0.136 -0.113 0.117
H -0.403 3.079 -0.947 -0.179 -1.376 -0.164
H 0.328 2.313 -2.419 -0.428 -0.846 1.603
H 2.222 2.768 1.036 -0.982 -1.139 -0.208
H 0.465 2.609 0.946 -0.786 0.231 1.286
H -0.052 1.222 2.853 0.122 -0.495 -0.550
H 0.072 -1.106 3.823 -0.564 0.331 0.454
H 2.957 -2.208 1.190 -0.882 0.926 0.242
H 2.852 -0.024 0.011 0.558 0.340 -0.411